**Enthalpies of isomers (calculated, isolated molecules, 298.15 K)**

**C14H18F3NO3 (±4 kJ/mol)**

isomer	relative enthalpy (kJ/mol)
CCOc1ccncc1[C@H](O)[C@H]1CCO[C@@H](C(F)(F)F)C1	0
C[C@]12CCCN[C@@]1(COc1ccoc1)C[C@@H]2OC(F)(F)F	126

**C5H8ClNO2 (±0.8 kJ/mol)**

isomer	relative enthalpy (kJ/mol)
NC(=O)[C@H](O)/C=C/CCl	0
NC(=O)[C@H](O)/C=C\CCl	1

**C9H10F3NOS (±1 kJ/mol)**

isomer	relative enthalpy (kJ/mol)
CO/C(CC(F)(F)F)=N/Cc1cccs1	0
CO/C(CC(F)(F)F)=N\Cc1cccs1	20

**C9H10O2 (±2 kJ/mol)**

isomer	relative enthalpy (kJ/mol)
CC(=O)Oc1ccccc1C	0
Cc1cccc(C(=O)CO)c1	39
C#C[C@H]1C=CCC[C@@H]1C(=O)O	184
C=COC/C=C/c1ccco1	247
C=C/C=C(\C#CC)C(=O)CO	288
C#CCC(=O)CC(=O)CC=C	289
C#C/C=C/C(=O)OCC1CC1	319
C#C/C=C\[C@H](OC=C)[C@@H]1CO1	480

**C18H18N2O3 (±1.4 kJ/mol)**

isomer	relative enthalpy (kJ/mol)
C#C[C@H]1CC[C@H](OCN(C(=O)c2ccccc2)c2cnco2)C1	0
C#C[C@H]1CC[C@@H](OCN(C(=O)c2ccccc2)c2cnco2)C1	3

**C7H16N2OSi (±2 kJ/mol)**

isomer	relative enthalpy (kJ/mol)
C/N=C(/CC(N)=O)[Si](C)(C)C	0
CC(=O)NC/N=C/[Si](C)(C)C	17